**Proton affinities of C#CC=C(C)C(C)=O, calculated (gas phase, 298.15 K, ±0.5 kcal/mol)**

ion formed,atom,proton affinity (kcal/mol)
C#CC=C(C)C(C)=[OH+],O,202.5